Relaxed molecules, calculated positions (Å). Atoms in the order of the SMILES, hydrogens last

COc1ccc(-c2cc(S(C)(=O)=O)[nH]n2)cc1

Angles: C1–O2–C3 117°, O2–C3–C4 124°, O2–C3–C17 116°, C4–C3–C17 120°, C3–C4–C5 120°, C4–C5–C6 121°, C5–C6–C7 121°, C5–C6–C16 118°, C7–C6–C16 121°, C6–C7–C8 128°, C6–C7–N15 121°, C8–C7–N15 111°, C7–C8–C9 104°, C8–C9–S10 133°, C8–C9–N14 107°, S10–C9–N14 120°, C9–S10–C11 104°, C9–S10–O12 106°, C9–S10–O13 109°, C11–S10–O12 108°, C11–S10–O13 108°, O12–S10–O13 121°, C9–N14–N15 112°, C7–N15–N14 105°, C6–C16–C17 121°, C3–C17–C16 120°

{"atoms": ["C", "O", "C", "C", "C", "C", "C", "C", "C", "S", "C", "O", "O", "N", "N", "C", "C", "H", "H", "H", "H", "H", "H", "H", "H", "H", "H", "H", "H"],
 "positions": [[-4.96, 0.561, 2.792], [-4.334, -0.482, 2.071], [-3.091, -0.234, 1.583], [-2.405, 0.967, 1.748], [-1.133, 1.114, 1.202], [-0.531, 0.081, 0.489], [0.809, 0.247, -0.081], [1.629, -0.729, -0.693], [2.773, -0.045, -1.037], [4.242, -0.523, -1.846], [3.787, -0.561, -3.549], [5.161, 0.562, -1.656], [4.57, -1.855, -1.449], [2.6, 1.238, -0.65], [1.421, 1.438, -0.059], [-1.234, -1.119, 0.335], [-2.497, -1.279, 0.873], [-5.934, 0.183, 3.081], [-5.084, 1.451, 2.172], [-4.388, 0.819, 3.685], [-2.839, 1.787, 2.297], [-0.6, 2.043, 1.332], [1.443, -1.777, -0.84], [3.452, 0.428, -3.849], [4.687, -0.843, -4.093], [3.007, -1.305, -3.688], [3.284, 1.972, -0.711], [-0.793, -1.938, -0.217], [-3.044, -2.203, 0.755]]}

OC[C@@H](Br)[C@H]1CO1

Angles: O1–C2–C3 111°, C2–C3–Br4 109°, C2–C3–C5 115°, Br4–C3–C5 107°, C3–C5–C6 122°, C3–C5–O7 116°, C6–C5–O7 59°, C5–C6–O7 60°, C5–O7–C6 61°

{"atoms": ["O", "C", "C", "Br", "C", "C", "O", "H", "H", "H", "H", "H", "H", "H"],
 "positions": [[0.329, -0.048, 2.137], [-0.748, -0.196, 1.242], [-0.315, -0.969, 0.006], [-1.89, -1.432, -1.053], [0.63, -0.238, -0.909], [0.465, 1.174, -1.23], [1.468, 0.754, -0.292], [1.005, 0.456, 1.671], [-1.18, 0.767, 0.957], [-1.519, -0.763, 1.757], [0.111, -1.92, 0.311], [1.149, -0.861, -1.628], [-0.358, 1.729, -0.801], [0.855, 1.549, -2.166]]}

CN(C)[SiH2]OCC1CC1

Angles: C1–N2–C3 113°, C1–N2–Si4 121°, C3–N2–Si4 124°, N2–Si4–O5 117°, Si4–O5–C6 122°, O5–C6–C7 112°, C6–C7–C8 118°, C6–C7–C9 118°, C8–C7–C9 60°, C7–C8–C9 60°, C7–C9–C8 60°

{"atoms": ["C", "N", "C", "Si", "O", "C", "C", "C", "C", "H", "H", "H", "H", "H", "H", "H", "H", "H", "H", "H", "H", "H", "H", "H"],
 "positions": [[1.446, -1.855, -0.853], [1.84, -0.71, -0.057], [2.386, 0.372, -0.848], [1.324, -0.541, 1.555], [-0.277, -0.285, 1.792], [-0.942, 0.865, 1.29], [-1.393, 0.69, -0.129], [-2.653, 1.382, -0.565], [-2.632, -0.112, -0.391], [1.07, -2.651, -0.212], [0.657, -1.599, -1.57], [2.298, -2.245, -1.417], [1.666, 0.743, -1.588], [2.674, 1.202, -0.205], [3.274, 0.041, -1.393], [1.563, -1.799, 2.277], [2.083, 0.614, 2.079], [-1.814, 1.036, 1.926], [-0.294, 1.744, 1.377], [-0.601, 0.614, -0.863], [-3.182, 1.967, 0.174], [-2.694, 1.776, -1.568], [-2.663, -0.724, -1.279], [-3.138, -0.526, 0.469]]}